**Conformers of c1cnc2c(n1)CCNCC2, computed (gas phase, atoms numbered as in the SMILES, hydrogens last, ±0.004 eV)**

conformer  shape                    energy above the lowest (eV)
1          differs in other angles  0.000
2          differs in other angles  0.031
3          differs in other angles  0.158